Computed electron affinities of radicals (isolated molecules, 298.15 K, ±2 kJ/mol)

| radical | anion | electron affinity (kJ/mol) |
| --- | --- | --- |
| [NH]C=COc1ccccc1 | [NH-]C=COc1ccccc1 | 127.1 |
| CC[C](CC1CC1)C(=O)NCCc1ccccc1 | CC[C-](CC1CC1)C(=O)NCCc1ccccc1 | 133.0 |
| N[C](O)C(=O)NC[N+](=O)[O-] | N[C-](O)C(=O)NC[N+](=O)[O-] | 138.0 |
| CN1CCC(C(C)(C)C)[CH]C1=O | CN1CCC(C(C)(C)C)[CH-]C1=O | 141.3 |
| CS[C](N)C(=O)NCNC(C)=O | CS[C-](N)C(=O)NCNC(C)=O | 143.7 |
| [CH2]C(=O)NCNC(=O)C(N)SC | [CH2-]C(=O)NCNC(=O)C(N)SC | 203.5 |
| [NH]C(O)C(=O)NC[N+](=O)[O-] | [NH-]C(O)C(=O)NC[N+](=O)[O-] | 223.2 |
| [CH2]S(=O)(=O)c1ccc(-c2ccccc2)[nH]1 | [CH2-]S(=O)(=O)c1ccc(-c2ccccc2)[nH]1 | 235.8 |
| C=CC[CH]C(=O)C(=O)O | C=CC[CH-]C(=O)C(=O)O | 277.6 |
| NC1=NC(=O)[N]C=C1C1CCC1 | Nc1nc(=O)[n-]cc1C1CCC1 | 281.8 |
| CCC(CC1CC1)C(=O)[N]CCc1ccccc1 | CCC(CC1CC1)C(=O)[N-]CCc1ccccc1 | 286.9 |
| C=Cc1cccc(C([NH])=O)c1-c1ccccc1 | C=Cc1cccc(C([NH-])=O)c1-c1ccccc1 | 292.1 |
| CSC(N)C(=O)NC[N]C(C)=O | CSC(N)C(=O)NC[N-]C(C)=O | 303.1 |
| CS(=O)(=O)C1=CC=C(c2ccccc2)[N]1 | CS(=O)(=O)c1ccc(-c2ccccc2)[n-]1 | 304.2 |
| [NH]c1nc(=O)[nH]cc1C1CCC1 | [NH-]c1nc(=O)[nH]cc1C1CCC1 | 306.2 |
| NC([O])C(=O)NC[N+](=O)[O-] | NC([O-])C(=O)NC[N+](=O)[O-] | 306.8 |
| CSC(N)C(=O)[N]CNC(C)=O | CSC(N)C(=O)[N-]CNC(C)=O | 332.7 |
| NC(O)C(=O)[N]C[N+](=O)[O-] | NC(O)C(=O)[N-]C[N+](=O)[O-] | 377.7 |